Calculated positions (Å), relaxed molecules. Atoms in the order of the SMILES, hydrogens last

C=C(C)C[C@@](N)(C#N)N(C)C

26
C=C(C)C[C@@](N)(C#N)N(C)C
C 0.997 -0.320 -2.703
C 1.335 -0.348 -1.410
C 2.526 -1.115 -0.917
C 0.544 0.438 -0.393
C -0.631 -0.323 0.263
N -1.575 -0.698 -0.770
C -0.113 -1.537 0.959
N 0.276 -2.510 1.448
N -1.363 0.454 1.266
C -0.607 0.742 2.474
C -1.944 1.681 0.735
H 1.560 -0.876 -3.439
H 0.161 0.270 -3.053
H 3.247 -0.432 -0.462
H 2.251 -1.844 -0.157
H 3.019 -1.637 -1.735
H 1.209 0.788 0.398
H 0.100 1.308 -0.875
H -1.103 -1.218 -1.498
H -2.300 -1.279 -0.370
H -1.284 1.189 3.199
H -0.206 -0.173 2.904
H 0.219 1.448 2.308
H -2.447 1.475 -0.204
H -1.198 2.472 0.579
H -2.673 2.048 1.455

Double bond: C1=C2
Triple bond: C7#N8

Angles: C1–C2–C3 122°, C1–C2–C4 121°, C3–C2–C4 117°, C2–C4–C5 115°, C4–C5–N6 109°, C4–C5–C7 110°, C4–C5–N9 114°, N6–C5–C7 110°, N6–C5–N9 107°, C7–C5–N9 107°, C5–C7–N8 177°, C5–N9–C10 114°, C5–N9–C11 113°, C10–N9–C11 110°

CN(C)[C@@H]1COC(=O)[C@@H]1C(F)(F)F

23
CN(C)[C@@H]1COC(=O)[C@@H]1C(F)(F)F
C 0.310 -2.120 -0.411
N -0.474 -0.904 -0.584
C -1.884 -1.258 -0.665
C -0.234 0.007 0.513
C -1.172 1.215 0.534
O -0.488 2.199 1.322
C 0.839 1.946 1.366
O 1.610 2.618 1.976
C 1.141 0.686 0.548
C 1.720 1.091 -0.799
F 2.100 0.036 -1.520
F 2.803 1.852 -0.628
F 0.851 1.795 -1.532
H 1.369 -1.888 -0.361
H 0.148 -2.772 -1.267
H 0.022 -2.662 0.502
H -2.252 -1.721 0.264
H -2.490 -0.381 -0.883
H -2.021 -1.967 -1.478
H -0.346 -0.508 1.483
H -1.342 1.608 -0.467
H -2.119 1.014 1.024
H 1.909 0.113 1.060

Double bond: C7=O8

Angles: C1–N2–C3 109°, C1–N2–C4 110°, C3–N2–C4 111°, N2–C4–C5 114°, N2–C4–C9 116°, C5–C4–C9 102°, C4–C5–O6 105°, C5–O6–C7 111°, O6–C7–O8 123°, O6–C7–C9 109°, O8–C7–C9 128°, C4–C9–C7 102°, C4–C9–C10 116°, C7–C9–C10 109°, C9–C10–F11 112°, C9–C10–F12 110°, C9–C10–F13 112°, F11–C10–F12 107°, F11–C10–F13 108°, F12–C10–F13 107°